## Geometry and vibrations, calculated (gas phase, Å, at the energy minimum)

### N#C[C@H](F)Cc1ccco1, C7H6FNO

16
N#C[C@H](F)Cc1ccco1
N -0.016 2.888 -1.387
C -0.733 2.007 -1.175
C -1.621 0.872 -0.874
F -2.924 1.322 -0.865
C -1.293 0.250 0.478
C 0.051 -0.378 0.480
C 1.235 -0.055 1.053
C 2.173 -1.051 0.628
C 1.485 -1.896 -0.174
O 0.185 -1.504 -0.281
H -1.526 0.132 -1.668
H -2.065 -0.492 0.684
H -1.339 1.019 1.245
H 1.419 0.791 1.691
H 3.215 -1.122 0.885
H 1.753 -2.782 -0.719

Vibrational wavenumbers, cm⁻¹: 34, 57, 99, 168, 242, 307, 342, 358, 555, 574, 608, 654, 749, 758, 816, 837, 884, 900, 941, 996, 1034, 1091, 1092, 1111, 1176, 1194, 1246, 1284, 1325, 1376, 1389, 1426, 1482, 1551, 1652, 2298, 3070, 3094, 3136, 3262, 3272, 3296
Zero-point energy: 74.0 kcal/mol
Entropy at 298.15 K (vibrations below 60 cm^-1 counted as 60): 395.2 J/(mol K)
Rotational constants (GHz): 2.612, 0.855, 0.738

### CO[C@H]1COC[C@H]1C(N)=O, C6H11NO3

21
CO[C@H]1COC[C@H]1C(N)=O
C -2.559 -0.320 -0.063
O -1.458 0.276 -0.730
C -0.315 -0.537 -0.716
C 0.712 0.018 -1.715
O 1.912 0.274 -0.990
C 1.898 -0.618 0.120
C 0.463 -0.569 0.628
C 0.150 0.657 1.474
N 0.821 1.789 1.153
O -0.646 0.597 2.395
H -3.400 0.356 -0.183
H -2.803 -1.284 -0.520
H -2.353 -0.456 0.999
H -0.597 -1.561 -0.984
H 0.356 0.951 -2.145
H 0.912 -0.699 -2.514
H 2.636 -0.272 0.839
H 2.157 -1.631 -0.204
H 0.198 -1.435 1.228
H 1.360 1.830 0.304
H 0.553 2.634 1.624

Vibrational wavenumbers, cm⁻¹: 40, 97, 145, 164, 201, 227, 272, 316, 377, 404, 434, 470, 549, 642, 700, 720, 799, 846, 876, 937, 967, 1017, 1020, 1066, 1116, 1134, 1147, 1169, 1193, 1213, 1237, 1258, 1282, 1318, 1339, 1350, 1378, 1392, 1427, 1485, 1502, 1513, 1522, 1524, 1624, 1758, 3005, 3008, 3013, 3045, 3092, 3122, 3128, 3131, 3151, 3566, 3715
Zero-point energy: 111.7 kcal/mol
Entropy at 298.15 K (vibrations below 60 cm^-1 counted as 60): 406.0 J/(mol K)
Rotational constants (GHz): 1.691, 1.418, 0.964

### C#CCC=C=CS(C)(=O)=O, C7H8O2S

18
C#CCC=C=CS(C)(=O)=O
C -1.707 -3.844 2.162
C -1.112 -3.188 1.346
C -0.380 -2.375 0.375
C -0.007 -1.027 0.941
C -0.309 0.095 0.349
C -0.570 1.192 -0.309
S 0.543 1.731 -1.570
C 1.349 3.120 -0.836
O 1.523 0.711 -1.782
O -0.261 2.213 -2.653
H -2.236 -4.429 2.872
H 0.534 -2.897 0.086
H -0.974 -2.244 -0.528
H 0.544 -1.006 1.872
H -1.468 1.783 -0.188
H 1.924 2.784 0.021
H 2.004 3.525 -1.605
H 0.602 3.856 -0.553

Vibrational wavenumbers, cm⁻¹: 34, 42, 56, 107, 174, 208, 224, 292, 317, 326, 360, 400, 496, 523, 539, 573, 651, 663, 703, 752, 805, 862, 921, 959, 975, 981, 1035, 1122, 1179, 1216, 1257, 1317, 1352, 1386, 1426, 1462, 1462, 1473, 2024, 2180, 3052, 3061, 3107, 3166, 3172, 3178, 3190, 3464
Zero-point energy: 83.2 kcal/mol
Entropy at 298.15 K (vibrations below 60 cm^-1 counted as 60): 441.9 J/(mol K)
Rotational constants (GHz): 3.677, 0.436, 0.433